Bond strengths (computed, isolated molecules, 298.15 K, ±0.5 kcal/mol)

**O=C(O)CCC(O)(O)C1CCC1**

bond: radicals formed, bond dissociation enthalpy (kcal/mol)
- C-C: O=C(O)CC[C](O)O + [CH]1CCC1, 88.4
- C-C: [CH2]C(=O)O + [CH2]C(O)(O)C1CCC1, 89.4
- C-C: [CH2]CC(=O)O + O[C](O)C1CCC1, 90.8
- C-H: O=C(O)[CH]CC(O)(O)C1CCC1 + [H], 94.2
- C-C: O=[C]O + [CH2]CC(O)(O)C1CCC1, 94.3
- C-H: O=C(O)CCC(O)(O)C1[CH]CC1 + [H], 99.3
- C-H: O=C(O)C[CH]C(O)(O)C1CCC1 + [H], 99.7
- C-O: O=C(O)CC[C](O)C1CCC1 + [OH], 99.8
- C-H: O=C(O)CCC(O)(O)C1C[CH]C1 + [H], 99.9
- C-H: O=C(O)CCC(O)(O)[C]1CCC1 + [H], 100.1
- O-H: [O]C(O)(CCC(=O)O)C1CCC1 + [H], 108.5
- C-O: O=[C]CCC(O)(O)C1CCC1 + [OH], 111.0
- O-H: [O]C(=O)CCC(O)(O)C1CCC1 + [H], 111.3

**NC(=O)C1CC(N)C1**

- C-C: N[C]=O + NC1C[CH]C1, 89.2
- C-N: NC(=O)C1C[CH]C1 + [NH2], 89.5
- C-H: N[C]1CC(C(N)=O)C1 + [H], 94.0
- C-H: NC(=O)[C]1CC(N)C1 + [H], 94.7
- C-N: [NH2] + NC1CC([C]=O)C1, 98.9
- N-H: [NH]C1CC(C(N)=O)C1 + [H], 100.4
- C-H: NC(=O)C1[CH]C(N)C1 + [H], 100.6
- N-H: [NH]C(=O)C1CC(N)C1 + [H], 112.1

**C=C(C)CC(=NC)OC**

- C-O: C=C(C)CC([O])=NC + [CH3], 72.0
- C-N: C=C(C)CC(=[N])OC + [CH3], 79.1
- C-C: [CH2]C(=C)C + CN=[C]OC, 80.4
- C-H: C=C(C)[CH]C(=NC)OC + [H], 85.4
- C-H: [CH2]C(=C)CC(=NC)OC + [H], 89.1
- C-H: [CH2]N=C(CC(=C)C)OC + [H], 89.3
- C-C: C=[C]C + [CH2]C(=NC)OC, 91.7
- C-O: C=C(C)C[C]=NC + C[O], 95.6
- C-H: [CH2]OC(CC(=C)C)=NC + [H], 98.8
- C-C: C=[C]CC(=NC)OC + [CH3], 99.8
- C-H: [CH]=C(C)CC(=NC)OC + [H], 112.3

**CC(=O)Nc1nc(O)c[nH]1**

- C-N: C[C]=O + [NH]c1nc(O)c[nH]1, 76.4
- O-H: CC(=O)Nc1nc([O])c[nH]1 + [H], 79.3
- N-H: CC(=O)NC1=NC(O)=C[N]1 + [H], 82.5
- N-H: CC(=O)[N]c1nc(O)c[nH]1 + [H], 86.7
- C-C: [CH3] + O=[C]Nc1nc(O)c[nH]1, 91.3
- C-H: [CH2]C(=O)Nc1nc(O)c[nH]1 + [H], 97.5
- C-H: CC(=O)Nc1nc(O)[c][nH]1 + [H], 115.8
- C-O: CC(=O)Nc1n[c]c[nH]1 + [OH], 117.1
- C-N: CC([NH])=O + Oc1c[nH][c]n1, 121.0